## Conformers (computed, gas phase, atoms numbered as in the SMILES, hydrogens last, ±0.4 kJ/mol)

### CC(=O)Oc1ccc(CO)o1

conformer,shape,ΔE (kJ/mol)
1,C1-C2-O4-C5 -179°; C2-O4-C5-C6 1°; C7-C8-C9-O10 110°; C8-C9-O10-H19 59°,0.00
2,C1-C2-O4-C5 180°; C2-O4-C5-C6 0°; C7-C8-C9-O10 -109°; C8-C9-O10-H19 53°,0.30
3,C1-C2-O4-C5 -179°; C2-O4-C5-C6 -109°; C7-C8-C9-O10 104°; C8-C9-O10-H19 52°,0.98
4,C1-C2-O4-C5 -178°; C2-O4-C5-C6 -105°; C7-C8-C9-O10 -111°; C8-C9-O10-H19 52°,1.94
5,C1-C2-O4-C5 -180°; C2-O4-C5-C6 1°; C7-C8-C9-O10 -1°; C8-C9-O10-H19 180°,8.00

### CC(=O)Oc1ccc(Cc2ccccc2)o1

conformer,shape,ΔE (kJ/mol)
1,C1-C2-O4-C5 -180°; C2-O4-C5-C6 0°; C7-C8-C9-C10 1°; C8-C9-C10-C11 -95°,0.00
2,C1-C2-O4-C5 179°; C2-O4-C5-C6 -2°; C7-C8-C9-C10 -114°; C8-C9-C10-C11 -126°,1.50
3,C1-C2-O4-C5 -179°; C2-O4-C5-C6 0°; C7-C8-C9-C10 113°; C8-C9-C10-C11 -59°,1.56
4,C1-C2-O4-C5 -180°; C2-O4-C5-C6 -5°; C7-C8-C9-C10 112°; C8-C9-C10-C11 -27°,1.74
5,C1-C2-O4-C5 -178°; C2-O4-C5-C6 -2°; C7-C8-C9-C10 112°; C8-C9-C10-C11 93°,2.12

### CC(=O)Oc1ccc(Cl)o1

conformer,shape,ΔE (kJ/mol)
1,C1-C2-O4-C5 -180°; C2-O4-C5-C6 -1°,0.00
2,C1-C2-O4-C5 178°; C2-O4-C5-C6 102°,1.38
3,C1-C2-O4-C5 1°; C2-O4-C5-C6 -108°,13.87

### CC(=O)Oc1ccc(F)o1

conformer,shape,ΔE (kJ/mol)
1,C1-C2-O4-C5 180°; C2-O4-C5-C6 1°,0.00
2,C1-C2-O4-C5 0°; C2-O4-C5-C6 -106°,13.51
3,C1-C2-O4-C5 2°; C2-O4-C5-C6 -104°,13.55

### CC(=O)Oc1ccc(O)o1

conformer,shape,ΔE (kJ/mol)
1,C1-C2-O4-C5 -179°; C2-O4-C5-C6 -104°; C7-C8-O9-H16 156°,0.00
2,C1-C2-O4-C5 -180°; C2-O4-C5-C6 1°; C7-C8-O9-H16 179°,0.45
3,C1-C2-O4-C5 180°; C2-O4-C5-C6 0°; C7-C8-O9-H16 0°,2.59
4,C1-C2-O4-C5 -4°; C2-O4-C5-C6 105°; C7-C8-O9-H16 158°,12.03

### CC(=O)c1ccc(-c2ccccc2)o1

conformer,shape,ΔE (kJ/mol)
1,C1-C2-C4-C5 -180°; C6-C7-C8-C9 180°,0.00
2,C1-C2-C4-C5 0°; C6-C7-C8-C9 0°,3.95